A distorted molecule: computed positions (Å) and forces (kcal/mol/Å, ±0.2); atoms in the order of the SMILES, hydrogens last

CP(C)[C@@H]1C[C@H]1/C=C/CC(=O)O:

Energy above the relaxed shape: 208.7 kcal/mol

atom,x (Å),y (Å),z (Å),Fx (kcal/mol/Å),Fy (kcal/mol/Å),Fz (kcal/mol/Å)
C1,-0.868,-0.118,-2.908,-68.2,22.7,-35.6
P2,-2.210,0.643,-1.865,86.4,72.2,29.8
C3,-3.562,-0.380,-2.046,-39.4,-31.7,-84.3
C4,-1.525,0.184,-0.169,-29.0,-222.7,-207.5
C5,-1.997,0.756,0.924,-140.5,89.2,186.5
C6,-0.573,0.806,0.597,69.8,160.9,-10.9
C7,0.403,0.066,1.313,187.0,264.8,-106.3
C8,1.719,0.670,1.394,-119.8,-315.6,151.5
C9,2.860,-0.155,2.398,-85.7,-7.3,-181.4
C10,4.037,-0.334,1.386,-207.2,-345.4,772.8
O11,4.331,0.070,0.536,211.9,346.7,-731.3
O12,4.949,-1.154,2.158,4.0,-9.0,-12.0
H13,-0.951,-1.118,-2.693,9.7,-61.8,11.0
H14,0.095,0.239,-2.837,44.3,21.7,21.8
H15,-1.084,-0.026,-3.989,-8.1,2.3,9.9
H16,-4.400,-0.114,-1.452,-13.5,3.8,15.9
H17,-3.375,-1.436,-2.078,1.1,-16.8,11.1
H18,-3.881,-0.160,-3.152,6.3,-6.5,41.5
H19,-1.413,-1.077,-0.131,-7.1,72.6,-4.4
H20,-2.742,1.662,0.782,45.9,-32.6,7.6
H21,-2.304,0.242,1.912,12.4,9.1,-43.4
H22,-0.253,1.945,0.210,-11.1,-73.5,23.0
H23,0.174,-0.669,1.785,-56.4,-205.8,124.3
H24,2.004,1.474,1.095,65.3,216.6,-92.4
H25,3.094,0.490,3.105,29.9,55.7,81.5
H26,2.347,-1.068,2.650,10.9,-4.6,11.1
H27,5.711,-1.217,1.561,0.9,-4.9,10.2